Calculated isomers of C13H23ClFN (gas phase, 298.15 K, ±1.1 kJ/mol)

isomer	ΔH relative to the lowest isomer listed (kJ/mol)
F[C@@H]1C[C@H](CCC2CCCC2)C[C@@H](Cl)CN1	0.0
F[C@@H]1C[C@@H](CCC2CCCC2)C[C@@H](Cl)CN1	5.6
F[C@@H]1C[C@@H](CCC2CCCC2)C[C@H](Cl)CN1	11.2
F[C@@H]1C[C@H](CCC2CCCC2)C[C@H](Cl)CN1	15.6